## Isomers, calculated (isolated molecules, 298.15 K, from a machine-learned potential, ±1.3 kJ/mol)

### C7H15NO

isomer: relative enthalpy (kJ/mol)
- CCCC[C@H](C)C(N)=O: 0
- CC(=O)CC[C@H](C)CN: 72
- CC(=O)[C@H](C)CCCN: 75
- C[C@H](CCC=O)N(C)C: 147

### C13H16N2O3S2

- C=CN[C@H]1[C@H](C#N)[C@H]1C(=O)OCC(=O)C1CSCSC1: 0
- C=CN[C@H]1[C@@H](C#N)[C@@H]1C(=O)OCC(=O)C1CSCSC1: 3
- C=CN[C@H]1[C@H](C#N)[C@@H]1C(=O)OCC(=O)C1CSCSC1: 14
- C=CN[C@H]1[C@@H](C#N)[C@H]1C(=O)OCC(=O)C1CSCSC1: 24

### C16H28N4O2

- C=C[C@H]1C[C@@H](N(C)N)[C@]2(NC(=O)[C@H]3CCNC3)COCC[C@H]12: 0
- C=C[C@H]1C[C@H](N(C)N)[C@]2(NC(=O)[C@H]3CCNC3)COCC[C@H]12: 8
- C=C[C@H]1C[C@H](N(C)N)[C@]2(NC(=O)[C@@H]3CCNC3)COCC[C@H]12: 8
- C=C[C@H]1C[C@H](N(C)N)[C@]2(NC(=O)[C@@H]3CCNC3)COCC[C@@H]12: 28